# Calculated conformers (isolated molecules, atoms numbered as in the SMILES, hydrogens last, machine-learned potential, ±0.4 kJ/mol)

## COC(=O)c1ccc(F)cc1C(=O)O

conformer	shape	energy above the lowest (kJ/mol)
1	C1-O2-C3-O4 9°; O2-C3-C5-C6 -129°; C10-C11-C12-O13 -147°; C11-C12-O14-H21 -177°	0.0
2	C1-O2-C3-O4 -1°; O2-C3-C5-C6 -26°; C10-C11-C12-O13 21°; C11-C12-O14-H21 -8°; hydrogen bond O14-H···O4 1.62 Å	0.5
3	C1-O2-C3-O4 2°; O2-C3-C5-C6 -51°; C10-C11-C12-O13 143°; C11-C12-O14-H21 178°	3.2

## COc1cc(Br)ccc1NC(C)=O

conformer	shape	energy above the lowest (kJ/mol)
1	C1-O2-C3-C4 1°; C8-C9-N10-C11 -1°; C9-N10-C11-C12 -178°	0.0
2	C1-O2-C3-C4 0°; C8-C9-N10-C11 -44°; C9-N10-C11-C12 3°	16.3
3	C1-O2-C3-C4 0°; C8-C9-N10-C11 1°; C9-N10-C11-C12 0°	19.3
4	C1-O2-C3-C4 0°; C8-C9-N10-C11 122°; C9-N10-C11-C12 -11°	20.9

## COc1cc(CN)ccc1S

conformer	shape	energy above the lowest (kJ/mol)
1	C1-O2-C3-C4 -1°; C4-C5-C6-N7 -40°; C5-C6-N7-H18 -66°; C9-C10-S11-H22 179°	0.0
2	C1-O2-C3-C4 -1°; C4-C5-C6-N7 -88°; C5-C6-N7-H18 56°; C9-C10-S11-H22 178°	2.4
3	C1-O2-C3-C4 -1°; C4-C5-C6-N7 -147°; C5-C6-N7-H18 -176°; C9-C10-S11-H22 -175°	3.2
4	C1-O2-C3-C4 -1°; C4-C5-C6-N7 -140°; C5-C6-N7-H18 -178°; C9-C10-S11-H22 -178°	3.3

## COc1cc(OC(C)=O)ccc1OC(C)=O

conformer	shape	energy above the lowest (kJ/mol)
1	C1-O2-C3-C4 -1°; C4-C5-O6-C7 -59°; C5-O6-C7-C8 -180°; C11-C12-O13-C14 112°; C12-O13-C14-C15 173°	0.0
2	C1-O2-C3-C4 -8°; C4-C5-O6-C7 54°; C5-O6-C7-C8 179°; C11-C12-O13-C14 112°; C12-O13-C14-C15 173°	1.1
3	C1-O2-C3-C4 -5°; C4-C5-O6-C7 -123°; C5-O6-C7-C8 179°; C11-C12-O13-C14 111°; C12-O13-C14-C15 172°	1.6
4	C1-O2-C3-C4 -7°; C4-C5-O6-C7 127°; C5-O6-C7-C8 179°; C11-C12-O13-C14 113°; C12-O13-C14-C15 173°	2.4

## COc1cc(S)ccc1OC(C)=O

conformer	shape	energy above the lowest (kJ/mol)
1	C1-O2-C3-C4 -5°; C4-C5-S6-H18 -177°; C8-C9-O10-C11 111°; C9-O10-C11-C12 174°	0.0
2	C1-O2-C3-C4 6°; C4-C5-S6-H18 -9°; C8-C9-O10-C11 -112°; C9-O10-C11-C12 -175°	1.0
3	C1-O2-C3-C4 -104°; C4-C5-S6-H18 -10°; C8-C9-O10-C11 -102°; C9-O10-C11-C12 -174°	12.5

## COc1ccc(C(C)C)cc1-c1ccccc1

conformer	shape	energy above the lowest (kJ/mol)
1	C1-O2-C3-C4 2°; C5-C6-C7-C8 116°; C10-C11-C12-C13 133°	0.0
2	C1-O2-C3-C4 2°; C5-C6-C7-C8 -62°; C10-C11-C12-C13 -46°	0.7
3	C1-O2-C3-C4 -3°; C5-C6-C7-C8 89°; C10-C11-C12-C13 -132°	1.7